Calculated isomers (isolated molecules, 298.15 K):

**C13H15NO (±0.2 kcal/mol)**

isomer	enthalpy above the lowest of these (kcal/mol)
Nc1ccc([C@H]2CCC=C[C@@H]2C=O)cc1	0.0
Nc1ccc([C@H]2CCC=C[C@H]2C=O)cc1	0.7

**C14H26N4O2S (±0.3 kcal/mol)**

isomer	enthalpy above the lowest of these (kcal/mol)
NN[C@H]1CCC[C@H](S(=O)(=O)N[C@H]2[C@H]3CCC[C@@H]3[C@@H]3N[C@@H]32)C1	0.0
NN[C@H]1CCC[C@H](S(=O)(=O)N[C@@H]2[C@@H]3CCC[C@H]3[C@H]3N[C@H]32)C1	1.9

**C15H21NOS (±0.3 kcal/mol)**

isomer	enthalpy above the lowest of these (kcal/mol)
O[C@H]1SCCCC[C@H]1C[C@@H]1Cc2cccnc2C1	0.0
O[C@H]1SCCCC[C@@H]1C[C@@H]1Cc2cccnc2C1	0.3
O[C@H]1SCCCC[C@@H]1C[C@H]1Cc2cccnc2C1	1.3
O[C@H]1SCCCC[C@H]1C[C@H]1Cc2cccnc2C1	1.5

**C10H10N4O7S (±0.9 kcal/mol)**

isomer	enthalpy above the lowest of these (kcal/mol)
NC(=O)CN(COC(=O)O)C(=O)c1cnnc(S)c1C(=O)O	0.0
NS(=O)(=O)c1ccoc1OC(=O)c1cncnc1OCNO	76.0

**C5H7N3O (±0.19 kcal/mol)**

isomer	enthalpy above the lowest of these (kcal/mol)
N#CC/N=C/CC(N)=O	0.0
N#CC/N=C\CC(N)=O	1.3

**C12H16FN (±0.2 kcal/mol)**

isomer	enthalpy above the lowest of these (kcal/mol)
CN(/C=C/CF)CCc1ccccc1	0.0
CN(/C=C\CF)CCc1ccccc1	3.9

**C3H5ClO (±0.15 kcal/mol)**

isomer	enthalpy above the lowest of these (kcal/mol)
O[C@H]1C[C@@H]1Cl	0.0
O[C@H]1C[C@H]1Cl	0.8

**C8H8ClN (±0.2 kcal/mol)**

isomer	enthalpy above the lowest of these (kcal/mol)
ClC/C=C/c1ccncc1	0.0
ClC/C=C\c1ccncc1	1.5